**Conformers of CC[C@H](C=O)/C=C\[S@@](C)=O (calculated, gas phase, atoms numbered as in the SMILES, hydrogens last, ±0.004 eV)**

conformer: shape, ΔE (eV)
1: C1-C2-C3-C4 -174°; C2-C3-C4-O5 -8°; C2-C3-C6-C7 -151°; C6-C7-S8-C9 -128°, 0.000
2: C1-C2-C3-C4 -70°; C2-C3-C4-O5 -16°; C2-C3-C6-C7 -152°; C6-C7-S8-C9 -129°, 0.002
3: C1-C2-C3-C4 -171°; C2-C3-C4-O5 -129°; C2-C3-C6-C7 -129°; C6-C7-S8-C9 -110°, 0.010
4: C1-C2-C3-C4 69°; C2-C3-C4-O5 -125°; C2-C3-C6-C7 -86°; C6-C7-S8-C9 -121°, 0.024
5: C1-C2-C3-C4 -66°; C2-C3-C4-O5 -115°; C2-C3-C6-C7 -85°; C6-C7-S8-C9 -120°, 0.057